# Geometry, computed (isolated molecules, Å, at the energy minimum)

## C[C@@H]1SCCN[C@H]2CN(C#N)CC[C@@]21F, C10H16FN3S

31
C[C@@H]1SCCN[C@H]2CN(C#N)CC[C@@]21F C10H16FN3S
C 1.8844 -1.5905 -1.9187
H -1.3172 2.0118 -2.3932
H -2.1043 -0.5810 0.0141
H 0.8832 0.8120 -1.9767
H 2.5425 -0.0870 0.9554
C -1.1373 0.9775 -2.6852
H -1.7513 1.9312 1.7223
H 3.4138 -1.5924 -0.4410
H -2.4278 1.0943 -0.4478
N -1.4357 0.1607 4.9097
H -2.9453 0.6485 1.9695
F 0.0117 1.9401 -0.0810
C -1.9394 0.8594 1.6145
N 1.9295 -0.2820 0.1776
C -1.7885 0.4539 0.1574
S 0.1056 -1.4047 -2.2066
H 2.3949 -0.8205 -2.4972
C -0.0851 0.3515 -1.7818
C 0.5396 -0.2707 0.6103
H -0.7945 0.9611 -3.7169
H -2.0809 0.4341 -2.6382
N -1.0043 0.0905 2.4463
C -1.2303 0.1498 3.7657
H 0.7772 1.2152 2.1598
C 2.3247 -1.5306 -0.4653
H 0.9789 -0.4656 2.7034
C -0.3436 0.5926 -0.2923
C 0.4046 0.1911 2.0518
H 0.1262 -1.2827 0.5596
H 2.1410 -2.5622 -2.3415
H 1.9275 -2.4056 0.0662

Rotational constants (GHz): 0.952, 0.385, 0.322

## C[C@@H]1SCOC[C@@H](C(=O)Oc2cccnc2)C[C@H]1[C@H](CO)C(F)F, C16H21F2NO4S

45
C[C@@H]1SCOC[C@@H](C(=O)Oc2cccnc2)C[C@H]1[C@H](CO)C(F)F C16H21F2NO4S
H 4.6664 -0.7207 1.2928
H -3.4283 1.9072 1.3108
H -2.8276 -2.3293 -2.3242
H 0.2227 -1.5618 -4.4182
H -2.8950 0.7117 -2.0434
H -4.0665 -1.4295 -1.4702
H -3.6588 -0.1240 0.1374
N 5.3853 0.6554 2.6533
O -2.5867 2.4288 -0.4387
C -2.3548 -0.2357 -2.0447
H -1.7181 2.4127 -0.8450
O 0.0901 -2.1132 -2.4192
C 0.8889 -0.8129 -0.5663
H 0.6371 -1.6562 0.0811
C -3.3432 -1.3703 -2.2836
C -0.2625 0.2084 -0.4960
C 1.1880 -1.3366 -1.9624
C -1.6682 -0.4013 -0.6598
H 2.0713 -1.9757 -1.9388
H -1.6791 1.8508 1.3306
C 2.1298 -0.1631 -0.0081
C 3.0865 0.5326 2.0363
C 4.4028 0.0972 1.9490
C -0.5008 -1.6486 -3.6026
C -2.5604 1.6208 0.7240
O 2.0585 -0.1099 1.3557
H 3.5803 2.9786 4.2894
H -1.5706 -1.4774 -0.5087
H 1.3879 -0.5031 -2.6364
C -2.6355 0.1154 0.4334
C 2.7567 1.5781 2.8768
O 3.0415 0.2807 -0.6463
H -0.0779 0.9835 -1.2436
H -1.3668 -0.5556 2.0922
H -0.1912 0.6820 0.4838
H -1.2535 -2.3838 -3.8716
F -2.6794 -1.9518 1.5731
C -2.3926 -0.6315 1.7246
H -3.8867 -1.2221 -3.2144
S -1.2445 -0.0069 -3.4646
F -3.2148 -0.1635 2.7051
H 1.7321 1.9132 2.9517
C 3.7796 2.1605 3.6133
H 5.8881 2.0989 4.0264
C 5.0697 1.6679 3.4660

Rotational constants (GHz): 0.300, 0.133, 0.108

## C[C@@H]1SCOC[C@@H]1C(=O)c1ccc2ncnnc2c1, C13H13N3O2S

32
C[C@@H]1SCOC[C@@H]1C(=O)c1ccc2ncnnc2c1 C13H13N3O2S
C -2.4954 0.0098 -1.8909
C 0.8392 2.1638 1.1162
N 1.2784 -1.2338 3.4402
S -0.8710 -2.6405 -2.2898
C 1.6800 2.2198 2.1911
H -0.0970 0.0176 -3.5392
C 1.8456 1.0706 3.0023
H 1.3537 -0.8967 -3.1401
O -1.0359 2.0819 -0.9220
H 0.6842 3.0255 0.4831
C 0.5568 -0.2856 -2.7234
N 2.6664 1.0932 4.0788
H -2.8698 -2.7758 -3.5338
H -2.1696 0.5981 -2.7530
C -0.1905 -1.0767 -1.6570
H 3.3622 -0.0772 5.6171
H -1.9472 -1.3247 -3.9950
H -0.2315 -1.0814 1.3639
H 2.2267 3.1151 2.4490
C 2.7259 -0.0339 4.7447
C -0.7743 1.0141 -0.4033
C 0.1331 0.9700 0.7875
H 0.5236 -1.3967 -0.8971
H -3.2507 0.5851 -1.3622
C 0.2857 -0.1531 1.5617
C -2.2952 -1.9348 -3.1564
H -1.6955 -0.9007 -0.1429
C -1.3204 -0.2831 -0.9615
H 0.9980 0.6189 -2.3013
N 2.0670 -1.1976 4.4708
O -3.1287 -1.1817 -2.3220
C 1.1463 -0.1097 2.6844

Rotational constants (GHz): 0.765, 0.181, 0.161

## C[C@@H]1SN[C@@H]2CCCC[C@@H]12, C8H15NS

25
C[C@@H]1SN[C@@H]2CCCC[C@@H]12 C8H15NS
C 1.0284 -0.7304 -0.6450
H 0.0482 1.8265 -0.5488
H -2.2813 -0.1189 -0.8207
H 1.6026 -1.5640 -0.2364
C 0.9395 0.4823 1.6324
H 1.8702 0.9392 1.2903
H 1.7514 -0.0932 3.5569
H -0.5176 -2.0097 -1.4118
S -0.1373 1.8615 2.2228
H -0.0981 0.6690 -2.8064
C 1.2346 -0.5436 2.7110
H -2.0462 1.0698 1.3155
H 0.7323 -1.6391 -2.5851
C 0.1794 -0.0750 0.4335
C 0.1289 -1.2096 -1.7845
H -2.1397 1.4313 -1.6463
H 1.8709 -1.3380 2.3155
H -1.3996 -0.4637 -3.1155
C -0.6419 1.0783 -0.1420
C -0.7408 -0.0805 -2.3357
C -1.5669 0.5972 -1.2409
H 0.3091 -0.9871 3.0765
H -0.5417 -0.8151 0.8082
H 1.7491 0.0012 -1.0243
N -1.3334 1.7116 0.9806

Rotational constants (GHz): 1.945, 0.917, 0.671

## C[C@@H]1SO[C@@](O[C@@H](CF)CCO)(B(O)O)[C@]1(C(N)=O)N(N)C(=O)O, C10H19BFN3O8S

43
C[C@@H]1SO[C@@](O[C@@H](CF)CCO)(B(O)O)[C@]1(C(N)=O)N(N)C(=O)O C10H19BFN3O8S
H -0.6394 -3.8010 -3.4667
H 0.2008 1.0764 -2.0732
O -1.7032 3.8961 0.7487
C 0.4109 -0.3525 0.7107
N 2.5668 1.3656 2.2616
C -1.1134 -1.8265 -0.4792
O 0.5301 2.0499 2.9597
H -2.7956 -2.4858 -1.6492
H -1.5076 4.8392 0.7751
O -0.4156 -2.8792 -3.3297
H -1.8827 -1.1442 -2.3777
H -0.8061 -3.9005 -0.9076
H 2.2686 2.3001 -0.1859
H 1.6919 1.8797 -2.5790
H -1.5601 -2.0478 0.4947
C 1.5989 1.4957 -0.4764
H 0.9379 -1.8098 -2.2799
H 0.4505 2.8084 -1.7504
C 0.6395 1.1974 0.7206
H -2.2947 2.0333 1.5833
S 2.5845 -0.0266 -0.6499
N -0.6093 1.9350 0.5628
H 2.9554 1.5483 3.1692
C 0.4855 -2.7983 -2.2287
O 0.5351 3.9080 0.4985
C -0.2091 -2.9840 -0.8908
H 1.2849 -3.5344 -2.3350
N -1.8055 1.3376 1.0340
O -0.4071 -0.5847 -0.4022
F -3.1307 -0.6591 -0.8720
C 1.2483 1.5912 2.0937
C -0.5018 3.2954 0.6070
B -0.0778 -1.0700 2.1047
H -2.3742 1.0909 0.2317
H 0.5473 -3.1161 -0.1164
C -2.2431 -1.5705 -1.4465
C 0.9297 1.8340 -1.8015
H 1.5514 -2.0794 2.1825
O -1.2638 -0.7921 2.6556
H 3.1268 0.9137 1.5585
H -1.6492 -0.0318 2.1726
O 1.7216 -0.8918 0.5086
O 0.7235 -2.0098 2.6639

Rotational constants (GHz): 0.315, 0.201, 0.188